**Conformers, calculated (isolated molecules, atoms numbered as in the SMILES, hydrogens last, ±0.4 kJ/mol)**

**O=C(Oc1cccnc1)[C@H]1CCCCNC1**

conformer	shape	ΔE (kJ/mol)
1	O1-C2-O3-C4 -8°; C2-O3-C4-C5 122°; O1-C2-C10-C11 5°	0.00
2	O1-C2-O3-C4 7°; C2-O3-C4-C5 -116°; O1-C2-C10-C11 -177°	4.41
3	O1-C2-O3-C4 0°; C2-O3-C4-C5 -115°; O1-C2-C10-C11 -17°	6.71
4	O1-C2-O3-C4 -3°; C2-O3-C4-C5 -107°; O1-C2-C10-C11 -28°	7.44
5	O1-C2-O3-C4 0°; C2-O3-C4-C5 57°; O1-C2-C10-C11 134°	8.19

**O=C(Oc1cccnc1)[C@H]1CSC[C@H]1CSc1cn[nH]n1**

conformer	shape	ΔE (kJ/mol)
1	O1-C2-O3-C4 5°; C2-O3-C4-C5 -98°; O1-C2-C10-C11 -115°; C13-C14-C15-S16 -169°; C14-C15-S16-C17 -78°	0.00
2	O1-C2-O3-C4 8°; C2-O3-C4-C5 74°; O1-C2-C10-C11 -111°; C13-C14-C15-S16 -170°; C14-C15-S16-C17 -78°	0.81
3	O1-C2-O3-C4 3°; C2-O3-C4-C5 66°; O1-C2-C10-C11 -116°; C13-C14-C15-S16 173°; C14-C15-S16-C17 60°	2.82
4	O1-C2-O3-C4 -6°; C2-O3-C4-C5 -123°; O1-C2-C10-C11 -14°; C13-C14-C15-S16 -168°; C14-C15-S16-C17 74°	3.05
5	O1-C2-O3-C4 3°; C2-O3-C4-C5 -117°; O1-C2-C10-C11 -118°; C13-C14-C15-S16 173°; C14-C15-S16-C17 59°	4.03

**O=C(Oc1cccnc1)[C@H]1CSC[C@@H]1CSc1cn[nH]n1**

conformer	shape	ΔE (kJ/mol)
1	O1-C2-O3-C4 -5°; C2-O3-C4-C5 -66°; O1-C2-C10-C11 -40°; C13-C14-C15-S16 71°; C14-C15-S16-C17 72°	0.00
2	O1-C2-O3-C4 9°; C2-O3-C4-C5 -55°; O1-C2-C10-C11 125°; C13-C14-C15-S16 164°; C14-C15-S16-C17 -74°	0.96
3	O1-C2-O3-C4 2°; C2-O3-C4-C5 63°; O1-C2-C10-C11 -127°; C13-C14-C15-S16 -171°; C14-C15-S16-C17 -52°	0.98
4	O1-C2-O3-C4 10°; C2-O3-C4-C5 145°; O1-C2-C10-C11 143°; C13-C14-C15-S16 77°; C14-C15-S16-C17 80°	3.13
5	O1-C2-O3-C4 5°; C2-O3-C4-C5 62°; O1-C2-C10-C11 -125°; C13-C14-C15-S16 176°; C14-C15-S16-C17 96°	4.21

**O=C(Oc1cccnc1)N1CC[C@H]2S[C@H]3CCC[C@H]3CC[C@H]21**

conformer	shape	ΔE (kJ/mol)
1	O1-C2-O3-C4 1°; C2-O3-C4-C5 -55°; O1-C2-N10-C11 167°	0.00
2	O1-C2-O3-C4 3°; C2-O3-C4-C5 -121°; O1-C2-N10-C11 166°	1.88
3	O1-C2-O3-C4 -1°; C2-O3-C4-C5 -47°; O1-C2-N10-C11 -4°	2.59
4	O1-C2-O3-C4 0°; C2-O3-C4-C5 -53°; O1-C2-N10-C11 -7°	3.61
5	O1-C2-O3-C4 0°; C2-O3-C4-C5 -122°; O1-C2-N10-C11 -5°	5.26

**O=C(Oc1cccnc1)N1CC[C@H]2S[C@H]3CCC[C@H]3CC[C@@H]21**

conformer	shape	ΔE (kJ/mol)
1	O1-C2-O3-C4 1°; C2-O3-C4-C5 -53°; O1-C2-N10-C11 -162°	0.00
2	O1-C2-O3-C4 1°; C2-O3-C4-C5 -128°; O1-C2-N10-C11 -163°	2.01
3	O1-C2-O3-C4 0°; C2-O3-C4-C5 -53°; O1-C2-N10-C11 16°	2.07
4	O1-C2-O3-C4 7°; C2-O3-C4-C5 -128°; O1-C2-N10-C11 16°	3.31

**O=C(Oc1cccnc1)N1CC[C@H]2S[C@H]3CCC[C@@H]3CC[C@H]21**

conformer	shape	ΔE (kJ/mol)
1	O1-C2-O3-C4 0°; C2-O3-C4-C5 -54°; O1-C2-N10-C11 173°	0.00
2	O1-C2-O3-C4 0°; C2-O3-C4-C5 -54°; O1-C2-N10-C11 173°	0.14
3	O1-C2-O3-C4 -1°; C2-O3-C4-C5 -47°; O1-C2-N10-C11 -6°	1.12
4	O1-C2-O3-C4 3°; C2-O3-C4-C5 -128°; O1-C2-N10-C11 172°	1.91
5	O1-C2-O3-C4 2°; C2-O3-C4-C5 -55°; O1-C2-N10-C11 167°	2.66